# Computed bond dissociation enthalpy by substituent (isolated molecules, 298.15 K, machine-learned potential, ±0.02 eV)

substituent: molecule, product, bond dissociation enthalpy (eV)
vinyl: C=CCCCCCCl, [CH2]C=C + [CH2]CCCCl, 3.227
phenyl: ClCCCCCc1ccccc1, [CH2]CCCCl + [CH2]c1ccccc1, 3.344
ethynyl: C#CCCCCCCl, C#C[CH2] + [CH2]CCCCl, 3.403
dimethylamino: CN(C)CCCCCCl, [CH2]N(C)C + [CH2]CCCCl, 3.499
amino: NCCCCCCl, [CH2]N + [CH2]CCCCl, 3.539
formyl: O=CCCCCCCl, [CH2]C=O + [CH2]CCCCl, 3.589
cyclopropyl: ClCCCCCC1CC1, [CH2]CCCCl + [CH2]C1CC1, 3.736
methoxy: COCCCCCCl, [CH2]OC + [CH2]CCCCl, 3.753
chloro: ClCCCCCCl, [CH2]Cl + [CH2]CCCCl, 3.826
tert-butyl: CC(C)(C)CCCCCCl, [CH2]C(C)(C)C + [CH2]CCCCl, 3.843
ethyl: CCCCCCCCl, [CH2]CC + [CH2]CCCCl, 3.848
aminomethyl: NCCCCCCCl, [CH2]CN + [CH2]CCCCl, 3.852
hydroxymethyl: OCCCCCCCl, [CH2]CO + [CH2]CCCCl, 3.857
H: CCCCCCl, [CH3] + [CH2]CCCCl, 3.873
benzyl: ClCCCCCCc1ccccc1, [CH2]CCCCl + [CH2]Cc1ccccc1, 3.874
bromo: ClCCCCCBr, [CH2]CCCCl + [CH2]Br, 3.884
acetoxy: CC(=O)OCCCCCCl, [CH2]OC(C)=O + [CH2]CCCCl, 3.884
nitro: O=[N+]([O-])CCCCCCl, [CH2][N+](=O)[O-] + [CH2]CCCCl, 3.929
fluoro: FCCCCCCl, [CH2]F + [CH2]CCCCl, 3.981
methylsulfonyl: CS(=O)(=O)CCCCCCl, [CH2]S(C)(=O)=O + [CH2]CCCCl, 4.004